Calculated geometry and vibrations (gas phase, Å, at the energy minimum)

CSCO[C@H]1CCC[C@@H]1S, C7H14OS2

Frequencies (harmonic, cm-1): 28, 47, 56, 108, 132, 150, 155, 195, 247, 289, 317, 363, 454, 507, 518, 614, 708, 753, 761, 816, 850, 906, 914, 935, 958, 982, 984, 1014, 1039, 1042, 1118, 1134, 1154, 1183, 1209, 1264, 1274, 1290, 1300, 1311, 1336, 1341, 1345, 1364, 1372, 1407, 1472, 1481, 1492, 1494, 1503, 1522, 2703, 3024, 3033, 3046, 3046, 3054, 3063, 3073, 3102, 3114, 3115, 3127, 3136, 3152
Zero-point energy: 127.2 kcal/mol
Entropy at 298.15 K (vibrations below 60 cm^-1 counted as 60): 461.6 J/(mol K)
Rotational constants (GHz): 1.351, 0.648, 0.493

24
C7H14OS2
C 1.3209 -3.1503 -0.4691
S 2.3515 -1.7806 0.0843
C 1.8339 -0.5510 -1.1332
O 0.4592 -0.2637 -1.1496
C -0.0495 0.2888 0.0485
C 0.4669 1.6902 0.3888
C -0.6972 2.3629 1.1561
C -1.8756 1.3679 1.0996
C -1.5455 0.4883 -0.0988
S -2.5124 -1.0377 -0.1078
H 1.5416 -3.3986 -1.5054
H 0.2685 -2.9009 -0.3592
H 1.5576 -4.0026 0.1622
H 2.0676 -0.9138 -2.1316
H 2.4335 0.3380 -0.9207
H 0.1396 -0.4005 0.8779
H 1.3862 1.6608 0.9709
H 0.6762 2.2172 -0.5430
H -0.9702 3.3018 0.6783
H -0.4278 2.5942 2.1841
H -2.8434 1.8553 1.0056
H -1.9001 0.7500 1.9994
H -1.7319 1.0315 -1.0272
H -1.9496 -1.5471 -1.2098

COS(=O)(=O)OCC(N)=O, C3H7NO5S

Frequencies (harmonic, cm-1): 22, 48, 94, 115, 140, 168, 245, 265, 308, 358, 405, 460, 520, 536, 554, 593, 611, 670, 804, 868, 911, 1030, 1044, 1063, 1107, 1189, 1206, 1238, 1264, 1371, 1419, 1463, 1483, 1494, 1502, 1514, 1622, 1783, 3070, 3088, 3151, 3164, 3194, 3608, 3748
Zero-point energy: 77.9 kcal/mol
Entropy at 298.15 K (vibrations below 60 cm^-1 counted as 60): 435.4 J/(mol K)
Rotational constants (GHz): 2.219, 0.669, 0.646

17
C3H7NO5S
C -1.9337 -0.9211 -1.5600
O -2.0904 -0.1215 -0.3667
S -1.2385 1.1890 -0.2961
O -1.6775 1.8650 0.8621
O -1.1765 1.7999 -1.5683
O 0.2133 0.6191 -0.0556
C 0.4746 0.0300 1.2355
C 1.9359 -0.3574 1.3377
N 2.7233 -0.0028 0.3018
O 2.3162 -0.9518 2.3246
H -2.5862 -1.7731 -1.4143
H -0.8999 -1.2445 -1.6563
H -2.2334 -0.3434 -2.4279
H 0.2411 0.7470 2.0188
H -0.1337 -0.8625 1.3667
H 2.3609 0.5309 -0.4651
H 3.7043 -0.2030 0.3631

N#Cc1ccc(-c2ccc(C3CCC3)o2)cc1, C15H13NO

Frequencies (harmonic, cm-1): 27, 45, 56, 65, 107, 114, 166, 169, 228, 276, 295, 380, 394, 405, 442, 464, 547, 552, 558, 587, 653, 656, 694, 722, 738, 786, 790, 802, 847, 854, 862, 864, 918, 939, 940, 949, 976, 981, 990, 1026, 1036, 1040, 1040, 1080, 1131, 1135, 1198, 1207, 1219, 1227, 1250, 1253, 1259, 1274, 1276, 1283, 1305, 1322, 1338, 1354, 1404, 1446, 1484, 1493, 1517, 1534, 1591, 1610, 1645, 1661, 2278, 3069, 3070, 3072, 3081, 3124, 3131, 3142, 3196, 3204, 3212, 3219, 3255, 3268
Zero-point energy: 151.2 kcal/mol
Entropy at 298.15 K (vibrations below 60 cm^-1 counted as 60): 505.3 J/(mol K)
Rotational constants (GHz): 1.216, 0.205, 0.180

30
C15H13NO
N 2.0363 -1.6303 6.4196
C 1.7118 -1.5499 5.3104
C 1.3094 -1.4540 3.9386
C 1.2385 -2.6056 3.1492
C 0.8498 -2.5109 1.8255
C 0.5227 -1.2708 1.2635
C 0.1151 -1.1821 -0.1269
C -0.0459 -2.1059 -1.1163
C -0.4683 -1.3870 -2.2743
C -0.5373 -0.0765 -1.9168
C -0.9032 1.1577 -2.6355
C 0.0734 2.3631 -2.6262
C -1.1543 3.2959 -2.5636
C -1.9726 2.1025 -2.0269
O -0.1827 0.0607 -0.6068
C 0.5972 -0.1242 2.0612
C 0.9879 -0.2129 3.3877
H 1.4892 -3.5640 3.5796
H 0.7993 -3.4055 1.2216
H 0.1147 -3.1661 -1.0318
H -0.6926 -1.7866 -3.2474
H -1.1696 0.8948 -3.6591
H 0.7604 2.4582 -3.4636
H 0.6328 2.3849 -1.6921
H -1.4833 3.5813 -3.5615
H -1.0856 4.1850 -1.9428
H -1.9365 2.0575 -0.9395
H -2.9996 1.9802 -2.3622
H 0.3475 0.8360 1.6355
H 1.0455 0.6744 4.0010

FC(F)[C@H]1C[C@@H](CS[C@@H]2CCCc3ccncc32)CN1, C15H20F2N2S

Frequencies (harmonic, cm-1): 19, 29, 32, 66, 71, 81, 92, 104, 147, 162, 189, 199, 265, 291, 306, 324, 354, 372, 397, 424, 433, 463, 476, 489, 553, 566, 588, 589, 617, 647, 714, 756, 760, 776, 783, 829, 835, 842, 885, 889, 908, 912, 943, 953, 959, 995, 1012, 1031, 1065, 1072, 1075, 1082, 1098, 1104, 1109, 1124, 1150, 1165, 1178, 1180, 1206, 1206, 1220, 1223, 1236, 1247, 1260, 1273, 1276, 1284, 1296, 1309, 1317, 1344, 1348, 1363, 1370, 1374, 1381, 1388, 1397, 1406, 1447, 1449, 1456, 1466, 1476, 1491, 1495, 1503, 1527, 1529, 1608, 1640, 2997, 3018, 3020, 3025, 3028, 3036, 3043, 3054, 3061, 3077, 3088, 3089, 3094, 3102, 3106, 3125, 3148, 3170, 3187, 3594
Zero-point energy: 210.7 kcal/mol
Entropy at 298.15 K (vibrations below 60 cm^-1 counted as 60): 585.6 J/(mol K)
Rotational constants (GHz): 0.635, 0.139, 0.120

40
C15H20F2N2S
F 5.3405 0.5048 2.3300
C 4.8448 -0.7628 2.3390
F 5.1509 -1.2963 3.5527
C 3.3515 -0.7366 2.1556
C 2.9193 -0.1285 0.8295
C 1.5269 -0.7314 0.6397
C 1.0207 -0.6331 -0.7862
S -0.5889 -1.3981 -1.0759
C -1.7315 -0.3072 -0.1424
C -3.1180 -0.9397 -0.2520
C -3.6702 -0.7974 -1.6661
C -3.8350 0.6725 -2.0330
C -2.6852 1.5406 -1.5898
C -2.5835 2.8552 -2.0391
C -1.5740 3.6745 -1.5581
N -0.6826 3.2826 -0.6424
C -0.7851 2.0246 -0.2178
C -1.7339 1.1022 -0.6649
C 1.7134 -2.1641 1.1480
N 2.8479 -2.1055 2.0855
H 5.3540 -1.3463 1.5733
H 2.9349 -0.1580 2.9893
H 2.9288 0.9589 0.8397
H 3.5821 -0.4729 0.0302
H 0.8403 -0.2076 1.3114
H 1.6939 -1.1787 -1.4514
H 0.9951 0.4018 -1.1295
H -1.4062 -0.3105 0.8986
H -3.7809 -0.4314 0.4536
H -3.0668 -1.9882 0.0421
H -2.9913 -1.2812 -2.3688
H -4.6308 -1.3056 -1.7461
H -3.9824 0.7892 -3.1074
H -4.7379 1.0654 -1.5556
H -3.2963 3.2421 -2.7558
H -1.4809 4.6944 -1.9080
H -0.0716 1.7264 0.5432
H 1.9518 -2.8269 0.3117
H 0.8132 -2.5532 1.6216
H 2.6228 -2.4741 2.9951